Enthalpies of isomers, calculated (isolated molecules, 298.15 K)

C14H26BrN (±1.1 kJ/mol)

isomer	relative enthalpy (kJ/mol)
CC(C)(C)[C@H]1C[C@@H](Br)C[C@H]2NCCC[C@H]2C1	21
CC(C)(C)[C@H]1C[C@H](Br)C[C@@H]2NCCC[C@@H]2C1	12
CC(C)(C)[C@H]1C[C@H](Br)C[C@H]2NCCC[C@H]2C1	3
CC(C)(C)[C@H]1C[C@H](Br)C[C@@H]2NCCC[C@H]2C1	0

C15H17N3OS (±4 kJ/mol)

isomer	relative enthalpy (kJ/mol)
CCOc1cnncc1/N=C/c1ccccc1CSC	179
CN(C)c1ccoc1/C=N/c1ccc2c(c1)CSCN2	158
CC(=O)c1ccc2c(c1)NCC[C@H]2NCc1cscn1	0

C8H15NO3S (±2 kJ/mol)

isomer	relative enthalpy (kJ/mol)
CO[C@]1([N+](=O)[O-])CCC[C@@H](C)[C@@H]1S	250
CS(=O)(=O)[C@H]1CN[C@@H]2CCOC[C@@H]21	70
NS(=O)(=O)[C@H]1CC[C@H]2COC[C@H]2C1	12
NS(=O)(=O)[C@H]1CCC[C@@H]2OCC[C@H]12	0

C3H7BO2 (±0.7 kJ/mol)

isomer	relative enthalpy (kJ/mol)
C/C=C\B(O)O	7
C/C=C/B(O)O	0

C12H14F3NO (±1.1 kJ/mol)

isomer	relative enthalpy (kJ/mol)
CC/C(=N/Cc1ccc(C(F)(F)F)cc1)OC	13
CC/C(=N\Cc1ccc(C(F)(F)F)cc1)OC	0

C5H9NO3 (±0.8 kJ/mol)

isomer	relative enthalpy (kJ/mol)
CO[N@]1C[C@@H]1OC(C)=O	13
CO[N@]1C[C@H]1OC(C)=O	0